# Enthalpies of homolysis, computed (gas phase, 298.15 K, from a machine-learned potential, ±0.02 eV)

## FC(F)(F)CN=CCS

bond: radicals formed | enthalpy of homolysis (eV)
C-F: fluorine atom ([F]) + F[C](F)CN=CCS | 5.525
C-H: FC(F)(F)CN=[C]CS + hydrogen atom ([H]) | 4.310
C-H: FC(F)(F)[CH]N=CCS + hydrogen atom ([H]) | 3.918
S-H: FC(F)(F)CN=CC[S] + hydrogen atom ([H]) | 3.811
C-C: F[C](F)F + [CH2]N=CCS | 3.777
C-C: [CH]=NCC(F)(F)F + [CH2]S | 3.704
C-H: FC(F)(F)CN=C[CH]S + hydrogen atom ([H]) | 3.666
C-N: [CH2]C(F)(F)F + [N]=CCS | 3.342
C-S: [CH2]C=NCC(F)(F)F + sulfanyl radical ([SH]) | 2.776

## FCC=NCBr

C-H: FC[C]=NCBr + hydrogen atom ([H]) | 4.278
C-F: fluorine atom ([F]) + [CH2]C=NCBr | 4.256
C-C: [CH2]F + [CH]=NCBr | 3.949
C-H: F[CH]C=NCBr + hydrogen atom ([H]) | 3.743
C-H: FCC=N[CH]Br + hydrogen atom ([H]) | 3.737
C-N: [N]=CCF + [CH2]Br | 3.224
C-Br: [CH2]N=CCF + bromine atom ([Br]) | 2.471

## FCC=NCF

C-F: [CH2]N=CCF + fluorine atom ([F]) | 4.520
C-H: FC[C]=NCF + hydrogen atom ([H]) | 4.350
C-F: fluorine atom ([F]) + [CH2]C=NCF | 4.298
C-C: [CH2]F + [CH]=NCF | 4.013
C-H: F[CH]C=NCF + hydrogen atom ([H]) | 3.775
C-H: F[CH]N=CCF + hydrogen atom ([H]) | 3.692
C-N: [N]=CCF + [CH2]F | 3.551

## FCN=CCC(F)(F)F

C-F: FCN=CC[C](F)F + fluorine atom ([F]) | 5.525
C-F: fluorine atom ([F]) + [CH2]N=CCC(F)(F)F | 4.525
C-H: FCN=[C]CC(F)(F)F + hydrogen atom ([H]) | 4.378
C-C: [CH]=NCF + [CH2]C(F)(F)F | 4.095
C-H: FCN=C[CH]C(F)(F)F + hydrogen atom ([H]) | 4.009
C-C: [CH2]C=NCF + F[C](F)F | 3.838
C-H: F[CH]N=CCC(F)(F)F + hydrogen atom ([H]) | 3.699
C-N: [CH2]F + [N]=CCC(F)(F)F | 3.563

## N#CCC=NCCO

C-C: [C]#N + [CH2]C=NCCO | 4.653
O-H: N#CCC=NCC[O] + hydrogen atom ([H]) | 4.596
C-H: N#CC[C]=NCCO + hydrogen atom ([H]) | 4.299
C-O: [CH2]CN=CCC#N + hydroxyl radical ([OH]) | 4.156
C-H: N#CCC=NC[CH]O + hydrogen atom ([H]) | 4.123
C-H: N#CCC=N[CH]CO + hydrogen atom ([H]) | 3.851
C-H: N#C[CH]C=NCCO + hydrogen atom ([H]) | 3.665
C-C: [CH2]C#N + [CH]=NCCO | 3.554
C-N: [N]=CCC#N + [CH2]CO | 3.422
C-C: [CH2]N=CCC#N + [CH2]O | 3.320

## N#CCC=NCCl

C-C: [C]#N + [CH2]C=NCCl | 4.524
C-H: N#CC[C]=NCCl + hydrogen atom ([H]) | 4.322
C-H: N#C[CH]C=NCCl + hydrogen atom ([H]) | 3.685
C-H: N#CCC=N[CH]Cl + hydrogen atom ([H]) | 3.682
C-C: [CH2]C#N + [CH]=NCCl | 3.578
C-N: [N]=CCC#N + [CH2]Cl | 3.203
C-Cl: [CH2]N=CCC#N + chlorine atom ([Cl]) | 3.072

## N#CCC=NCN

C-C: [C]#N + [CH2]C=NCN | 4.683
N-H: N#CCC=NC[NH] + hydrogen atom ([H]) | 4.417
C-H: N#CC[C]=NCN + hydrogen atom ([H]) | 4.271
C-H: N#C[CH]C=NCN + hydrogen atom ([H]) | 3.775
C-C: [CH2]C#N + [CH]=NCN | 3.540
C-H: N#CCC=N[CH]N + hydrogen atom ([H]) | 3.340
C-N: [CH2]N=CCC#N + amino radical ([NH2]) | 3.337
C-N: [N]=CCC#N + [CH2]N | 3.159

## N#CCC=NC[N+](=O)[O-]

C-C: [C]#N + [CH2]C=NC[N+](=O)[O-] | 4.641
C-H: N#CC[C]=NC[N+](=O)[O-] + hydrogen atom ([H]) | 4.333
C-H: N#CCC=N[CH][N+](=O)[O-] + hydrogen atom ([H]) | 3.773
C-H: N#C[CH]C=NC[N+](=O)[O-] + hydrogen atom ([H]) | 3.710
C-C: [CH2]C#N + [CH]=NC[N+](=O)[O-] | 3.582
C-N: [N]=CCC#N + [CH2][N+](=O)[O-] | 3.220
C-N: [CH2]N=CCC#N + O=[N+][O-] | 2.007